Computed geometry (gas phase, Å, at the energy minimum)

17
C6H6F3NS
C -0.436 -2.004 2.625
C 0.157 0.929 -1.223
N -0.674 -0.116 -0.901
F 0.691 0.892 -3.514
H -1.441 -0.438 -1.462
F 0.617 2.799 -2.522
S -1.272 -1.887 1.040
C 0.071 1.585 -2.545
F -1.209 1.709 -2.942
H 1.183 0.061 1.774
H 1.798 1.875 -0.146
H -0.540 -1.077 3.182
H -0.927 -2.809 3.165
C 0.701 0.176 0.820
C 1.023 1.130 -0.182
C -0.355 -0.574 0.346
H 0.614 -2.250 2.485

Structure: CSc1ccc(C(F)(F)F)[nH]1

32
C12H9F3N2O5S
C -3.071 -0.503 2.551
N -1.372 -1.941 -2.761
H -3.789 -0.836 5.039
C -0.183 -0.048 0.212
F 4.078 2.685 -2.412
O -2.672 0.189 3.619
H -2.284 -2.152 -2.393
O 3.382 0.959 -1.195
C -0.474 -1.215 -2.007
O 0.621 -0.907 -2.443
H -3.140 0.767 5.490
C -0.856 0.168 1.444
C -0.841 -2.717 -5.135
H -0.460 0.751 2.256
F 5.525 1.532 -1.328
F 4.500 0.660 -3.013
C -0.918 -0.836 -0.661
O 1.544 1.680 1.738
S -2.418 -1.314 0.029
H 3.945 1.468 0.737
H 1.405 0.154 -1.046
C -1.084 -2.348 -4.017
H -4.546 0.632 4.396
H -0.621 -3.036 -6.122
C 3.155 1.677 0.019
N 1.067 0.445 -0.134
C -2.071 -0.463 1.469
H 3.111 2.749 -0.170
O -4.119 -1.097 2.466
C 4.357 1.454 -1.974
C -3.607 0.183 4.708
C 1.835 1.261 0.636

Structure: C#CNC(=O)c1sc(C(=O)OC)cc1NC(=O)COC(F)(F)F

12
C2H6FNO2
C 0.065 -0.009 -0.309
H 0.763 -0.404 1.678
H 1.111 1.251 1.090
N -1.047 -0.910 -0.415
H 1.731 -0.047 -1.249
H -0.735 -1.857 -0.251
H -0.744 0.860 -1.787
O 1.187 -0.699 -0.802
O -0.188 1.142 -1.054
F -0.768 0.902 1.724
C 0.383 0.442 1.109
H -1.756 -0.671 0.266

Structure: NC(O)(O)CF

14
C5H6N2O
C 1.665 0.791 -0.738
C 1.401 -0.316 0.058
H 0.376 -2.411 1.292
H 2.682 1.010 -1.034
C -0.892 0.286 -0.030
C 0.091 -0.593 0.435
C -0.529 1.362 -0.818
N 0.730 1.632 -1.179
H -2.764 0.673 -0.040
H -1.229 -1.895 1.241
H 2.209 -0.957 0.387
N -0.259 -1.633 1.270
O -2.183 0.007 0.333
H -1.295 2.043 -1.177

Structure: Nc1ccncc1O

43
C16H20N4O2S
H -1.110 -1.651 -1.791
C 2.548 -1.247 1.812
C -0.578 3.062 1.403
H 1.071 -3.737 -1.423
H -1.632 -1.944 1.283
C -0.556 -2.531 -2.115
H 2.752 -1.939 -1.475
C 0.726 -2.709 -1.301
C 1.766 -1.776 -1.911
N 1.772 0.624 0.807
H -1.201 -3.402 -2.030
S -0.015 -2.327 -3.839
C 1.746 -2.083 -3.399
H 0.390 2.625 1.636
C 1.514 -0.636 1.047
C -1.900 0.781 1.091
H 4.377 -0.172 2.508
H 2.145 -1.270 -4.000
H 0.367 3.877 -0.376
C -1.549 2.076 0.812
C 3.430 -0.241 2.002
H -4.152 0.342 -1.222
H -0.356 -1.967 2.502
H -0.994 3.509 2.308
H 2.302 -2.992 -3.622
O 2.998 0.889 1.420
H -0.356 5.124 0.659
H 2.610 -2.268 2.136
O 0.513 -2.580 0.097
N -1.749 3.971 -0.439
H -1.862 4.385 -1.349
C -2.203 2.692 -0.268
H -0.448 0.536 2.631
C -0.475 4.113 0.279
C -3.397 0.852 -0.638
C -1.268 -0.030 2.187
H -0.173 -0.642 -0.227
C -0.786 -1.388 1.683
N -2.845 0.155 0.342
C 0.241 -1.269 0.565
N -3.131 2.116 -1.013
H -2.012 -0.194 2.969
H 1.484 -0.735 -1.745

Structure: c1nc(CC[C@H](O[C@@H]2CCSC2)c2ccon2)c2c(n1)NCC2

35
C17H15N3
C 1.196 -0.251 -0.567
C -2.875 0.760 -0.093
C -3.666 3.022 1.337
C -1.886 1.560 0.528
N -0.085 0.102 -0.163
H 1.956 1.727 -1.013
C -2.287 2.719 1.239
H 1.442 1.957 1.106
C -4.205 1.081 0.016
C 2.161 0.669 -0.994
C -0.488 1.266 0.472
H -4.949 0.465 -0.470
C 3.392 0.201 -1.436
C 2.812 -1.945 -1.092
H -5.655 2.462 0.827
N 3.747 -1.089 -1.495
H 3.958 -3.749 -0.756
H 2.848 -3.812 -2.118
C 0.380 2.142 1.085
H 0.554 3.959 2.218
C 1.547 -1.596 -0.629
N -1.411 3.578 1.836
H 1.453 -4.899 -0.445
H -2.590 -0.097 -0.687
H 0.033 -3.048 -1.088
C 2.972 -3.441 -1.098
H 0.173 -2.718 0.637
H -0.742 -0.657 -0.132
H 2.188 -3.952 0.844
C -4.605 2.219 0.746
C 1.829 -3.913 -0.184
C -0.138 3.276 1.738
C 0.744 -2.820 -0.287
H 4.135 0.913 -1.771
H -3.939 3.909 1.891

Structure: c1ccc2c(Nc3ccnc4c3CCC4)ccnc2c1